**Electron affinities of radicals, calculated (gas phase, 298.15 K, machine-learned potential, ±2 kJ/mol)**

{"radical": "COC(=O)[CH]OC(=O)CC=O", "anion": "COC(=O)[CH-]OC(=O)CC=O", "electron_affinity_kj_per_mol": 216.2}
{"radical": "COC(=O)COC(=O)[CH]C=O", "anion": "COC(=O)COC(=O)[CH-]C=O", "electron_affinity_kj_per_mol": 288.7}
{"radical": "[O]c1cccc(C(=O)OCF)c1", "anion": "O=C(OCF)c1cccc([O-])c1", "electron_affinity_kj_per_mol": 262.3}
{"radical": "COc1cc(COCN)cc(C(=N[O])C(C)=O)c1", "anion": "COc1cc(COCN)cc(C(=N[O-])C(C)=O)c1", "electron_affinity_kj_per_mol": 256.3}
{"radical": "[CH2]C(=O)C(=NO)c1cc(COCN)cc(OC)c1", "anion": "[CH2-]C(=O)C(=NO)c1cc(COCN)cc(OC)c1", "electron_affinity_kj_per_mol": 237.2}
{"radical": "CC#CC([O])CC(=O)CCC(=O)O", "anion": "CC#CC([O-])CC(=O)CCC(=O)O", "electron_affinity_kj_per_mol": 297.2}
{"radical": "CC#CC(O)[CH]C(=O)CCC(=O)O", "anion": "CC#CC(O)[CH-]C(=O)CCC(=O)O", "electron_affinity_kj_per_mol": 310.9}
{"radical": "CC#CC(O)CC(=O)[CH]CC(=O)O", "anion": "CC#CC(O)CC(=O)[CH-]CC(=O)O", "electron_affinity_kj_per_mol": 309.9}
{"radical": "CC#CC(O)CC(=O)CCC([O])=O", "anion": "CC#CC(O)CC(=O)CCC(=O)[O-]", "electron_affinity_kj_per_mol": 389.4}
{"radical": "CC([NH])C1CCC1", "anion": "CC([NH-])C1CCC1", "electron_affinity_kj_per_mol": 87.5}